Isomers (computed, gas phase, 298.15 K):

**C9H10N2O4S (±0.03 eV)**

{"isomer": "O=S(=O)(c1cnco1)c1[nH]ccc1CCO", "enthalpy_above_the_lowest_of_these_ev": 0.023}
{"isomer": "NS(=O)(=O)c1ccc(CCO)c2cnoc12", "enthalpy_above_the_lowest_of_these_ev": 0.000}
{"isomer": "Cc1cc[nH]c1S(=O)(=O)c1ccoc1NO", "enthalpy_above_the_lowest_of_these_ev": 1.325}

**C8H12N2O2 (±0.02 eV)**

{"isomer": "NCCN(C=O)Cc1ccco1", "enthalpy_above_the_lowest_of_these_ev": 0.696}
{"isomer": "CN(C)[C@@H](Cc1ccco1)N=O", "enthalpy_above_the_lowest_of_these_ev": 3.428}
{"isomer": "N=C(CCN)OCc1ccco1", "enthalpy_above_the_lowest_of_these_ev": 1.076}
{"isomer": "CC(=O)CCN(C=O)CCC#N", "enthalpy_above_the_lowest_of_these_ev": 0.008}
{"isomer": "CC#CCN(C=O)CNC(C)=O", "enthalpy_above_the_lowest_of_these_ev": 1.004}
{"isomer": "NC[C@@H](CC(N)=O)c1ccco1", "enthalpy_above_the_lowest_of_these_ev": 0.000}

**C19H26N2S (±0.014 eV)**

{"isomer": "N#CN1CCC[C@@H](S)C[C@H](Cc2ccc3c(c2)CCCC3)C1", "enthalpy_above_the_lowest_of_these_ev": 0.000}
{"isomer": "N#CN1CCC[C@@H](S)C[C@@H](Cc2ccc3c(c2)CCCC3)C1", "enthalpy_above_the_lowest_of_these_ev": 0.019}

**C6H12BClO2 (±0.02 eV)**

{"isomer": "OB(O)[C@H]1CC[C@H](Cl)CC1", "enthalpy_above_the_lowest_of_these_ev": 0.000}
{"isomer": "C=C(C)CC[C@@H](Cl)B(O)O", "enthalpy_above_the_lowest_of_these_ev": 0.658}

**C6H11FO (±0.016 eV)**

{"isomer": "CCOC1(F)CCC1", "enthalpy_above_the_lowest_of_these_ev": 0.766}
{"isomer": "OCC[C@@H]1CC[C@H]1F", "enthalpy_above_the_lowest_of_these_ev": 0.831}
{"isomer": "CC[C@@H]1CO[C@@H](F)C1", "enthalpy_above_the_lowest_of_these_ev": 0.000}
{"isomer": "CC[C@@H]1C[C@@H](F)CO1", "enthalpy_above_the_lowest_of_these_ev": 0.270}

**C5H6N4O3 (±0.02 eV)**

{"isomer": "COC(=O)CC(=O)c1nnn[nH]1", "enthalpy_above_the_lowest_of_these_ev": 1.676}
{"isomer": "Cc1nc(C(=O)NC(N)=O)no1", "enthalpy_above_the_lowest_of_these_ev": 0.000}